Electron affinities of radicals, computed (isolated molecules, 298.15 K, from a machine-learned potential, ±1.8 kJ/mol)

radical,anion,electron affinity (kJ/mol)
CCCSCC[O],CCCSCC[O-],210.9